Geometry and vibrations, computed (isolated molecules, Å, at the energy minimum)

CC(C)CC(=O)/C=C/CC#N, C9H13NO

Harmonic vibrations (cm^-1): 36, 37, 70, 100, 138, 143, 205, 228, 230, 262, 288, 346, 355, 368, 415, 445, 544, 616, 742, 770, 846, 877, 901, 931, 938, 967, 982, 991, 1014, 1029, 1096, 1124, 1179, 1207, 1242, 1257, 1283, 1323, 1340, 1368, 1374, 1406, 1412, 1422, 1451, 1466, 1495, 1501, 1512, 1521, 1692, 1760, 2303, 3007, 3026, 3028, 3040, 3053, 3057, 3089, 3097, 3104, 3112, 3129, 3172, 3175
Zero-point energy: 126.7 kcal/mol
Entropy at 298.15 K (vibrations below 60 cm^-1 counted as 60): 466.5 J/(mol K)
Rotational constants (GHz): 2.402, 0.424, 0.382

24
CC(C)CC(=O)/C=C/CC#N
C 0.432 -1.554 2.381
C -0.653 -1.724 1.323
C -2.000 -2.012 1.973
C -0.753 -0.485 0.446
C 0.417 -0.262 -0.481
O 1.291 -1.087 -0.650
C 0.420 1.040 -1.211
C 1.393 1.328 -2.075
C 1.510 2.598 -2.864
C 0.434 3.549 -2.593
N -0.428 4.282 -2.358
H 0.511 -2.449 2.998
H 0.191 -0.716 3.039
H 1.402 -1.370 1.925
H -0.379 -2.564 0.682
H -2.309 -1.177 2.604
H -1.946 -2.901 2.602
H -2.776 -2.173 1.225
H -1.644 -0.529 -0.192
H -0.882 0.414 1.059
H -0.384 1.739 -1.017
H 2.175 0.594 -2.233
H 2.464 3.083 -2.649
H 1.513 2.374 -3.932

CC(C)CC(=O)/C=C\CC#N, C9H13NO

Harmonic vibrations (cm^-1): 11, 50, 71, 83, 118, 162, 207, 229, 261, 276, 321, 346, 354, 388, 425, 466, 567, 570, 696, 746, 848, 877, 904, 929, 934, 976, 978, 987, 1011, 1047, 1088, 1124, 1181, 1207, 1228, 1252, 1257, 1313, 1323, 1370, 1405, 1406, 1423, 1434, 1448, 1452, 1495, 1502, 1512, 1520, 1668, 1744, 2301, 3008, 3026, 3029, 3043, 3058, 3074, 3098, 3105, 3110, 3113, 3128, 3170, 3189
Zero-point energy: 126.7 kcal/mol
Entropy at 298.15 K (vibrations below 60 cm^-1 counted as 60): 464.4 J/(mol K)
Rotational constants (GHz): 3.758, 0.385, 0.366

24
CC(C)CC(=O)/C=C\CC#N
C 0.717 1.777 -1.763
C -0.363 0.722 -1.967
C -1.423 1.216 -2.943
C -1.009 0.344 -0.643
C -0.117 -0.426 0.303
O 0.951 -0.898 -0.045
C -0.634 -0.601 1.681
C 0.040 -1.204 2.669
C 1.416 -1.805 2.542
C 1.922 -2.267 3.835
N 2.307 -2.625 4.864
H 0.282 2.687 -1.344
H 1.496 1.424 -1.090
H 1.184 2.040 -2.711
H 0.106 -0.176 -2.376
H -1.925 2.102 -2.550
H -2.180 0.454 -3.128
H -0.974 1.485 -3.899
H -1.376 1.237 -0.125
H -1.893 -0.283 -0.806
H -1.617 -0.201 1.894
H -0.428 -1.274 3.642
H 1.404 -2.642 1.843
H 2.114 -1.086 2.117